# Bond dissociation enthalpy by substituent (computed, gas phase, 298.15 K, ±0.6 kcal/mol)

substituent: molecule, product, bond dissociation enthalpy (kcal/mol)
ethynyl: C#CC(=O)C(=O)CN, C#C[C]=O + NC[C]=O, 70.5
H: NCC(=O)C=O, NC[C]=O + [CH]=O, 71.5
4-pyridyl: NCC(=O)C(=O)c1ccncc1, NC[C]=O + O=[C]c1ccncc1, 72.2
2-thienyl: NCC(=O)C(=O)c1cccs1, NC[C]=O + O=[C]c1cccs1, 72.6
methyl: CC(=O)C(=O)CN, C[C]=O + NC[C]=O, 72.7
fluoro: NCC(=O)C(=O)F, NC[C]=O + O=[C]F, 79.9

methyl: CCC(=O)Nc1cccc(CO)c1, CCC(=O)Nc1[c]ccc(CO)c1 + [H], 113.3
isopropyl: CC(C)CC(=O)Nc1cccc(CO)c1, CC(C)CC(=O)Nc1[c]ccc(CO)c1 + [H], 113.3
ethyl: CCCC(=O)Nc1cccc(CO)c1, CCCC(=O)Nc1[c]ccc(CO)c1 + [H], 113.3
vinyl: C=CCC(=O)Nc1cccc(CO)c1, C=CCC(=O)Nc1[c]ccc(CO)c1 + [H], 113.4
tert-butyl: CC(C)(C)CC(=O)Nc1cccc(CO)c1, CC(C)(C)CC(=O)Nc1[c]ccc(CO)c1 + [H], 113.4
aminomethyl: NCCC(=O)Nc1cccc(CO)c1, NCCC(=O)Nc1[c]ccc(CO)c1 + [H], 113.4
dimethylamino: CN(C)CC(=O)Nc1cccc(CO)c1, CN(C)CC(=O)Nc1[c]ccc(CO)c1 + [H], 113.5
mercapto: O=C(CS)Nc1cccc(CO)c1, O=C(CS)Nc1[c]ccc(CO)c1 + [H], 113.5
amino: NCC(=O)Nc1cccc(CO)c1, NCC(=O)Nc1[c]ccc(CO)c1 + [H], 113.5
methylthio: CSCC(=O)Nc1cccc(CO)c1, CSCC(=O)Nc1[c]ccc(CO)c1 + [H], 113.5
hydroxy: O=C(CO)Nc1cccc(CO)c1, O=C(CO)Nc1[c]ccc(CO)c1 + [H], 113.5
methoxy: COCC(=O)Nc1cccc(CO)c1, COCC(=O)Nc1[c]ccc(CO)c1 + [H], 113.6
bromo: O=C(CBr)Nc1cccc(CO)c1, O=C(CBr)Nc1[c]ccc(CO)c1 + [H], 113.6
chloro: O=C(CCl)Nc1cccc(CO)c1, O=C(CCl)Nc1[c]ccc(CO)c1 + [H], 113.7
formyl: O=CCC(=O)Nc1cccc(CO)c1, O=CCC(=O)Nc1[c]ccc(CO)c1 + [H], 113.7
acetyl: CC(=O)CC(=O)Nc1cccc(CO)c1, CC(=O)CC(=O)Nc1[c]ccc(CO)c1 + [H], 113.7
carboxy: O=C(O)CC(=O)Nc1cccc(CO)c1, O=C(O)CC(=O)Nc1[c]ccc(CO)c1 + [H], 113.7
trifluoromethyl: O=C(CC(F)(F)F)Nc1cccc(CO)c1, O=C(CC(F)(F)F)Nc1[c]ccc(CO)c1 + [H], 113.7
carbamoyl: NC(=O)CC(=O)Nc1cccc(CO)c1, NC(=O)CC(=O)Nc1[c]ccc(CO)c1 + [H], 113.8
nitro: O=C(C[N+](=O)[O-])Nc1cccc(CO)c1, O=C(C[N+](=O)[O-])Nc1[c]ccc(CO)c1 + [H], 113.8

aminomethyl: C#Cc1cccc2ccc(CN)cc12, C#Cc1c[c]cc2ccc(CN)cc12 + [H], 113.0
H: C#Cc1cccc2ccccc12, C#Cc1c[c]cc2ccccc12 + [H], 113.0
isopropyl: C#Cc1cccc2ccc(C(C)C)cc12, C#Cc1c[c]cc2ccc(C(C)C)cc12 + [H], 113.0
ethyl: C#Cc1cccc2ccc(CC)cc12, C#Cc1c[c]cc2ccc(CC)cc12 + [H], 113.1
methoxycarbonyl: C#Cc1cccc2ccc(C(=O)OC)cc12, C#Cc1c[c]cc2ccc(C(=O)OC)cc12 + [H], 113.1
hydroxymethyl: C#Cc1cccc2ccc(CO)cc12, C#Cc1c[c]cc2ccc(CO)cc12 + [H], 113.1
vinyl: C#Cc1cccc2ccc(C=C)cc12, C#Cc1c[c]cc2ccc(C=C)cc12 + [H], 113.1
carbamoyl: C#Cc1cccc2ccc(C(N)=O)cc12, C#Cc1c[c]cc2ccc(C(N)=O)cc12 + [H], 113.1
methylsulfonyl: C#Cc1cccc2ccc(S(C)(=O)=O)cc12, C#Cc1c[c]cc2ccc(S(C)(=O)=O)cc12 + [H], 113.2
trifluoromethyl: C#Cc1cccc2ccc(C(F)(F)F)cc12, C#Cc1c[c]cc2ccc(C(F)(F)F)cc12 + [H], 113.2
methylthio: C#Cc1cccc2ccc(SC)cc12, C#Cc1c[c]cc2ccc(SC)cc12 + [H], 113.2
acetamido: C#Cc1cccc2ccc(NC(C)=O)cc12, C#Cc1c[c]cc2ccc(NC(C)=O)cc12 + [H], 113.2
cyano: C#Cc1cccc2ccc(C#N)cc12, C#Cc1c[c]cc2ccc(C#N)cc12 + [H], 113.2
chloro: C#Cc1cccc2ccc(Cl)cc12, C#Cc1c[c]cc2ccc(Cl)cc12 + [H], 113.2
bromo: C#Cc1cccc2ccc(Br)cc12, C#Cc1c[c]cc2ccc(Br)cc12 + [H], 113.2
nitro: C#Cc1cccc2ccc([N+](=O)[O-])cc12, C#Cc1c[c]cc2ccc([N+](=O)[O-])cc12 + [H], 113.3
amino: C#Cc1cccc2ccc(N)cc12, C#Cc1c[c]cc2ccc(N)cc12 + [H], 113.3
methoxy: C#Cc1cccc2ccc(OC)cc12, C#Cc1c[c]cc2ccc(OC)cc12 + [H], 113.3
fluoro: C#Cc1cccc2ccc(F)cc12, C#Cc1c[c]cc2ccc(F)cc12 + [H], 113.3
hydroxy: C#Cc1cccc2ccc(O)cc12, C#Cc1c[c]cc2ccc(O)cc12 + [H], 113.3